Calculated positions (Å) and forces (eV/Å, ±0.009), one bond to hydrogen stretched or pressed. Atoms in the order of the SMILES, hydrogens last

molecule,bond,relaxed length (Å),length (Å),"force on H, away from its neighbour (eV/Å)",energy above the relaxed shape (eV)
O=C(O)[C@@H]1C=C[C@H](C2CCC2)C=C1,O3–H14,0.965,1.062,-3.462,0.186

# O=C(O)[C@@H]1C=C[C@H](C2CCC2)C=C1

atom x y z Fx Fy Fz
O1 3.162 -0.405 -2.030 -0.038 -0.049 0.000
C2 2.677 0.691 -2.106 0.259 -0.031 0.016
O3 3.423 1.815 -2.173 3.144 -0.858 0.144
C4 1.195 1.012 -2.142 -0.025 0.036 -0.014
C5 0.825 1.856 -0.951 0.014 0.021 0.019
C6 -0.106 1.497 -0.069 -0.010 -0.015 -0.013
C7 -0.887 0.221 -0.137 0.000 0.007 -0.015
C8 -0.667 -0.613 1.122 -0.027 -0.008 0.003
C9 -1.168 -0.058 2.475 0.007 -0.002 -0.002
C10 -1.576 -1.497 2.858 0.018 -0.001 0.007
C11 -1.561 -1.852 1.355 -0.005 0.034 0.000
C12 -0.556 -0.577 -1.361 0.008 0.018 0.011
C13 0.382 -0.241 -2.244 0.013 0.000 -0.013
H14 4.436 1.500 -2.124 -3.344 0.895 -0.155
H15 1.061 1.620 -3.046 -0.011 -0.006 0.003
H16 1.360 2.789 -0.834 -0.006 -0.013 -0.001
H17 -0.319 2.154 0.766 -0.003 0.006 0.005
H18 -1.957 0.470 -0.158 0.009 -0.003 0.002
H19 0.387 -0.890 1.191 0.010 0.000 0.003
H20 -0.457 0.464 3.111 0.003 -0.003 0.004
H21 -2.046 0.573 2.327 -0.003 0.000 -0.004
H22 -0.772 -2.005 3.389 -0.004 0.002 0.001
H23 -2.505 -1.634 3.405 -0.005 -0.005 0.001
H24 -2.545 -1.701 0.908 -0.004 -0.003 -0.004
H25 -1.179 -2.826 1.058 0.007 -0.013 -0.002
H26 -1.106 -1.500 -1.501 -0.009 -0.013 -0.003
H27 0.592 -0.890 -3.084 0.002 0.003 0.009